Calculated conformers of C[Si](C)(C)[C@H]1N[C@H](Sc2cnno2)[C@H]2CC[C@H]21 (isolated molecules, atoms numbered as in the SMILES, hydrogens last, from a machine-learned potential, ±0.1 kcal/mol)

conformer	shape	ΔE (kcal/mol)
1	C1-Si2-C5-N6 67°; N6-C7-S8-C9 68°; C7-S8-C9-C10 171°	0.00
2	C1-Si2-C5-N6 -60°; N6-C7-S8-C9 66°; C7-S8-C9-C10 10°	0.69
3	C1-Si2-C5-N6 79°; N6-C7-S8-C9 54°; C7-S8-C9-C10 -134°	2.35
4	C1-Si2-C5-N6 -37°; N6-C7-S8-C9 63°; C7-S8-C9-C10 -16°	2.37